## Computed reaction energies (gas phase, 298.15 K, from a machine-learned potential, ±0.6 kcal/mol)

reaction	type	heat of reaction (kcal/mol)
CCCCCCCC1CCC1 -> C1CC(CCCC2CCC2)C1 + hydrogen, [H][H]	reverse of the opening of the four-membered ring with hydrogen	33.7
CCC(C)CCCC1CCC1 -> C1CC(CCCC2CCC2)C1 + hydrogen, [H][H]	reverse of the opening of the four-membered ring with hydrogen	33.9
CCCC1(C)CC=CCC1 -> C=C(C)CCC + 1,3-butadiene, C=CC=C	reverse of the Diels-Alder reaction with 1,3-butadiene	37.5
C=C(C)CC + ethane, CC -> C=C(C)CCC + methane, C	reverse of the exchange of groups with methane	-2.6